# Acidities of CC(N)(C#N)COc1ccccc1, calculated (isolated molecules, 298.15 K, ±0.6 kcal/mol)

ion formed	atom	deprotonation enthalpy (kcal/mol)
CC([NH-])(C#N)COc1ccccc1	N	371.3